Calculated effects of one substituent (isolated molecules, 298.15 K, ±0.5 kcal/mol):

**Bond dissociation enthalpy**

substituent,molecule,product,bond dissociation enthalpy (kcal/mol)
methoxycarbonyl,CCCOC(=O)NCC(=O)OC,CC[CH]OC(=O)NCC(=O)OC + [H],97.9
phenyl,CCCOC(=O)NCc1ccccc1,CC[CH]OC(=O)NCc1ccccc1 + [H],98.0
ethyl,CCCNC(=O)OCCC,CC[CH]OC(=O)NCCC + [H],97.9
acetyl,CCCOC(=O)NCC(C)=O,CC[CH]OC(=O)NCC(C)=O + [H],98.0
acetoxy,CCCOC(=O)NCOC(C)=O,CC[CH]OC(=O)NCOC(C)=O + [H],98.2
hydroxymethyl,CCCOC(=O)NCCO,CC[CH]OC(=O)NCCO + [H],98.3
methoxy,CCCOC(=O)NCOC,CC[CH]OC(=O)NCOC + [H],100.8
acetamido,CCCOC(=O)NCNC(C)=O,CC[CH]OC(=O)NCNC(C)=O + [H],98.0
chloro,CCCOC(=O)NCCl,CC[CH]OC(=O)NCCl + [H],98.5
tert-butyl,CCCOC(=O)NCC(C)(C)C,CC[CH]OC(=O)NCC(C)(C)C + [H],98.0
methylsulfonyl,CCCOC(=O)NCS(C)(=O)=O,CC[CH]OC(=O)NCS(C)(=O)=O + [H],98.5
aminomethyl,CCCOC(=O)NCCN,CC[CH]OC(=O)NCCN + [H],97.8
benzyl,CCCOC(=O)NCCc1ccccc1,CC[CH]OC(=O)NCCc1ccccc1 + [H],98.0
H,CCCOC(=O)NC,CC[CH]OC(=O)NC + [H],97.9
carboxy,CCCOC(=O)NCC(=O)O,CC[CH]OC(=O)NCC(=O)O + [H],98.5
hydroxy,CCCOC(=O)NCO,CC[CH]OC(=O)NCO + [H],98.2
isopropyl,CCCOC(=O)NCC(C)C,CC[CH]OC(=O)NCC(C)C + [H],97.9
mercapto,CCCOC(=O)NCS,CC[CH]OC(=O)NCS + [H],98.3
nitro,CCCOC(=O)NC[N+](=O)[O-],CC[CH]OC(=O)NC[N+](=O)[O-] + [H],98.8
formyl,CCCOC(=O)NCC=O,CC[CH]OC(=O)NCC=O + [H],98.0

**Deprotonation enthalpy**

substituent,molecule,product,deprotonation enthalpy (kcal/mol)
carboxy,C=CCC(N)CC(=O)O,C=CCC(N)[CH-]C(=O)O,364.7
formyl,C=CCC(N)CC=O,C=CCC(N)[CH-]C=O,358.9
methylsulfonyl,C=CCC(N)CS(C)(=O)=O,C=CCC(N)[CH-]S(C)(=O)=O,364.9
carbamoyl,C=CCC(N)CC(N)=O,C=CCC(N)[CH-]C(N)=O,372.1
acetyl,C=CCC(N)CC(C)=O,C=CCC(N)[CH-]C(C)=O,362.0
cyano,C=CCC(N)CC#N,C=CCC(N)[CH-]C#N,369.5
nitro,C=CCC(N)C[N+](=O)[O-],C=CCC(N)[CH-][N+](=O)[O-],351.4
methoxycarbonyl,C=CCC(N)CC(=O)OC,C=CCC(N)[CH-]C(=O)OC,366.5